## Conformers of CN(C)CC(=O)[C@@H](O)CC#N (computed, gas phase, atoms numbered as in the SMILES, hydrogens last, ±0.4 kJ/mol)

conformer	shape	relative energy (kJ/mol)
1	C1-N2-C4-C5 161°; N2-C4-C5-O6 120°; C4-C5-C7-O8 10°; C5-C7-O8-H21 36°; C5-C7-C9-C10 -68°; hydrogen bond O8-H···N2 1.92 Å	0.00
2	C1-N2-C4-C5 70°; N2-C4-C5-O6 -126°; C4-C5-C7-O8 -5°; C5-C7-O8-H21 -33°; C5-C7-C9-C10 -60°; hydrogen bond O8-H···N2 1.88 Å	2.21
3	C1-N2-C4-C5 -73°; N2-C4-C5-O6 141°; C4-C5-C7-O8 169°; C5-C7-O8-H21 12°; C5-C7-C9-C10 68°; hydrogen bond O8-H···O6 1.99 Å	3.13
4	C1-N2-C4-C5 74°; N2-C4-C5-O6 -96°; C4-C5-C7-O8 -173°; C5-C7-O8-H21 -8°; C5-C7-C9-C10 77°; hydrogen bond O8-H···O6 1.96 Å	5.64
5	C1-N2-C4-C5 -75°; N2-C4-C5-O6 125°; C4-C5-C7-O8 68°; C5-C7-O8-H21 -51°; C5-C7-C9-C10 71°; hydrogen bond O8-H···N2 1.95 Å	10.74